# Bonds broken and formed (computed, gas phase, 298.15 K, bond dissociation enthalpies in kcal/mol, machine-learned potential, ±0.6 kcal/mol)

COC(=O)CN(C)C(=O)CC(C)C + CCl -> CC(C)CC(=O)N(C)C + COC(=O)CCl; broken N-C in COC(=O)CN(C)C(=O)CC(C)C 85.8, C-Cl in CCl 83.6; formed N-C in CC(C)CC(=O)N(C)C 88.2, C-Cl in COC(=O)CCl 76.2; ΔH 169.4 - 164.4 = 5.0 kcal/mol

COC(=O)CN(C)C(=O)CCO + CCl -> C + COC(=O)C(Cl)N(C)C(=O)CCO; broken H-C in COC(=O)CN(C)C(=O)CCO 87.6, C-Cl in CCl 83.6; formed H-C in C 104.7, C-Cl in COC(=O)C(Cl)N(C)C(=O)CCO 66.9; ΔH 171.2 - 171.6 = -0.4 kcal/mol